# Computed enthalpies of isomers (isolated molecules, 298.15 K)

## C6H8O2S (±0.19 kcal/mol)

isomer: enthalpy above the lowest of these (kcal/mol)
- CC#C/C=C\S(C)(=O)=O: 2.4
- CC#C/C=C/S(C)(=O)=O: 0.0

## C9H12O3S (±0.6 kcal/mol)

- C[S@](=O)/C=C/C=C/C=C/CC(=O)O: 32.8
- O[C@H](C[C@H]1CO1)[C@H](O)c1cccs1: 30.8
- COCC(=O)C[C@H](O)c1cccs1: 19.2
- CS[C@H](O)CC(=O)Cc1ccco1: 15.5
- CO[C@H](O)CC(=O)Cc1cccs1: 9.0
- O[C@H](S)[C@H](O)COc1ccccc1: 8.7
- O=C(CCO)C[C@H](O)c1cccs1: 6.0
- CC(=O)[C@H](O)[C@@H](O)Cc1cccs1: 0.0

## C7H15NO4 (±0.5 kcal/mol)

- CCO[C@H]1OCC[C@@H]1N(O)CO: 41.6
- CC(=O)OCOCOCN(C)C: 9.5
- COCCOCOCNC(C)=O: 7.5
- CC(=O)NCOCOCCCO: 0.0